Enthalpies of isomers, calculated (isolated molecules, 298.15 K, machine-learned potential, ±0.3 kcal/mol)

C10H19F

isomer: enthalpy above the lowest of these (kcal/mol)
CC(C)(C)[C@@H]1CCCC[C@@H]1F: 0.0
CC(C)(C)[C@@H]1CCCC[C@H]1F: 0.7

C7H17NO

CCC[C@@](N)(O)C(C)C: 0.0
CC(C)C[C@@H](N)CCO: 7.4
CC(C)[C@@H](O)CN(C)C: 16.3
COC[C@@H](N)CC(C)C: 17.6
C[C@@H](CCO)CN(C)C: 19.1
COC[C@@H](C)CN(C)C: 31.4